Isomers, computed (gas phase, 298.15 K)

**C9H16O (±0.2 kcal/mol)**

isomer: ΔH relative to the lowest isomer listed (kcal/mol)
CC(=O)/C(C)=C\C(C)(C)C: 3.5
CC(=O)/C(C)=C/C(C)(C)C: 0.0

**C9H12F2O (±0.2 kcal/mol)**

FC(F)[C@@H]1CCC=C[C@@H]1[C@@H]1CO1: 1.6
FC(F)[C@@H]1CCC=C[C@@H]1[C@H]1CO1: 1.2
FC(F)[C@@H]1CCC=C[C@H]1[C@H]1CO1: 0.8
FC(F)[C@@H]1CCC=C[C@H]1[C@@H]1CO1: 0.0

**C14H16N4OS (±0.9 kcal/mol)**

CO[C@@]1(/N=N/c2ccc[nH]2)CCc2cc(S)ncc2C1: 10.2
O=CC1(/N=C/c2ccc3nsnc3n2)CCCCCC1: 0.0

**C7H11ClF3NO2 (±0.2 kcal/mol)**

CCO[C@@]1(OC(F)(F)F)C[C@H](Cl)CN1: 0.1
CCO[C@@]1(OC(F)(F)F)C[C@@H](Cl)CN1: 0.0

**C5H8O7S (±0.6 kcal/mol)**

CS(=O)(=O)COC(=O)[C@@H](O)C(=O)O: 2.2
CS(=O)(=O)[C@@H](O)C(=O)OCC(=O)O: 1.6
CS(=O)(=O)COC(=O)OCC(=O)O: 0.0

**C6H9F3O4 (±0.6 kcal/mol)**

FC(F)(F)OCOCOC[C@@H]1CO1: 58.7
COC(=O)COCOCC(F)(F)F: 27.0
COC(=O)[C@@H](CO)COC(F)(F)F: 10.8
O=C(OCCCO)OCC(F)(F)F: 10.0
COC(=O)C[C@@H](CO)OC(F)(F)F: 9.7
CC(=O)O[C@@H](CO)COC(F)(F)F: 7.8
CCCOC(=O)OCOC(F)(F)F: 4.8
O=C(O)C[C@@H](CO)COC(F)(F)F: 0.0

**C10H11NO2 (±0.2 kcal/mol)**

O=C1N[C@@H](c2ccco2)[C@H]1C1CC1: 0.3
O=C1N[C@@H](c2ccco2)[C@@H]1C1CC1: 0.0

**C5H2ClF3N2O (±0.5 kcal/mol)**

FC(F)(F)Oc1cnncc1Cl: 31.9
FC(F)(F)Oc1cncnc1Cl: 8.3
FC(F)(F)Oc1ccnc(Cl)n1: 0.0